**Calculated conformers of OB(O)OB(O)c1cccn1Cc1cnc2[nH]ncc2n1 (gas phase, atoms numbered as in the SMILES, hydrogens last, ±0.4 kJ/mol)**

| conformer | shape | ΔE (kJ/mol) |
| --- | --- | --- |
| 1 | H22-O1-B2-O3 0°; O1-B2-O3-H23 -180°; O1-B2-O4-B5 1°; B2-O4-B5-O6 0°; O4-B5-O6-H24 0°; hydrogen bond O6-H···O1 1.95 Å | 0.0 |
| 2 | H22-O1-B2-O3 180°; O1-B2-O3-H23 0°; O1-B2-O4-B5 1°; B2-O4-B5-O6 -1°; O4-B5-O6-H24 178°; hydrogen bond O1-H···O6 1.97 Å | 6.2 |
| 3 | H22-O1-B2-O3 174°; O1-B2-O3-H23 -1°; O1-B2-O4-B5 1°; B2-O4-B5-O6 -146°; O4-B5-O6-H24 2° | 14.9 |
| 4 | H22-O1-B2-O3 -178°; O1-B2-O3-H23 2°; O1-B2-O4-B5 -154°; B2-O4-B5-O6 30°; O4-B5-O6-H24 -179° | 24.2 |
| 5 | H22-O1-B2-O3 0°; O1-B2-O3-H23 -3°; O1-B2-O4-B5 144°; B2-O4-B5-O6 -15°; O4-B5-O6-H24 -176° | 33.2 |